# Bond lengths and angles of CS[C@H]1C[C@@H]1CO, computed (isolated molecules, atoms numbered as in the SMILES, hydrogens last)

bond	length (Å)
C1-S2	1.801
S2-C3	1.769
C3-C4	1.504
C4-C5	1.499
C5-C6	1.498
C6-O7	1.419
C5-C3	1.509

angle	value (degrees)
C1-S2-C3	99.2
S2-C3-C4	117.5
S2-C3-C5	119.9
C4-C3-C5	59.7
C3-C4-C5	60.3
C4-C5-C6	119.6
C4-C5-C3	60.0
C6-C5-C3	118.1
C5-C6-O7	112.3